Reaction thermochemistry, calculated (isolated molecules, 298.15 K, from a machine-learned potential, ±0.04 eV)

reaction                                                                                                           heat of reaction (eV)  ΔG (eV)  log10 K
CCc1[nH]nc(C(N)=O)c1[N+](=O)[O-] + O (water) ⇌ CCc1cc(C(N)=O)n[nH]1 + O[N+](=O)[O-] (nitric acid)                  0.971                  0.876    -14.8
CC(Cl)c1cc(C(N)=O)n[nH]1 + Cl (hydrogen chloride) ⇌ CCc1cc(C(N)=O)n[nH]1 + ClCl (chlorine)                         1.290                  1.241    -21.0
NC(=O)c1cc(CCCl)[nH]n1 + Cl (hydrogen chloride) ⇌ CCc1cc(C(N)=O)n[nH]1 + ClCl (chlorine)                           1.265                  1.217    -20.6
CCc1cc(C(=O)O)n[nH]1 + N (ammonia) ⇌ CCc1cc(C(N)=O)n[nH]1 + O (water)                                              -0.164                 -0.194   3.3
CCc1[nH]nc(C(N)=O)c1Cl + Cl (hydrogen chloride) ⇌ CCc1cc(C(N)=O)n[nH]1 + ClCl (chlorine)                           1.067                  1.041    -17.6
CS(=O)c1ccc(-c2ccc(CCl)cc2)o1 + Cl (hydrogen chloride) ⇌ Cc1ccc(-c2ccc(S(C)=O)o2)cc1 + ClCl (chlorine)             1.172                  1.121    -19.0
Cc1ccc(-c2ccc(S(=O)CCl)o2)cc1 + Cl (hydrogen chloride) ⇌ Cc1ccc(-c2ccc(S(C)=O)o2)cc1 + ClCl (chlorine)             1.096                  1.061    -17.9
Cc1ccc(-c2ccc(S(C)=O)o2)c(Cl)c1 + Cl (hydrogen chloride) ⇌ Cc1ccc(-c2ccc(S(C)=O)o2)cc1 + ClCl (chlorine)           1.197                  1.159    -19.6
Cc1ccc(-c2ccc(S(C)=O)o2)c([N+](=O)[O-])c1 + O (water) ⇌ Cc1ccc(-c2ccc(S(C)=O)o2)cc1 + O[N+](=O)[O-] (nitric acid)  1.127                  1.046    -17.7
Cc1ccc(-c2ccc(S(C)=O)o2)cc1Cl + Cl (hydrogen chloride) ⇌ Cc1ccc(-c2ccc(S(C)=O)o2)cc1 + ClCl (chlorine)             1.303                  1.247    -21.1
Cc1ccc(-c2cc([N+](=O)[O-])c(S(C)=O)o2)cc1 + O (water) ⇌ Cc1ccc(-c2ccc(S(C)=O)o2)cc1 + O[N+](=O)[O-] (nitric acid)  1.103                  1.025    -17.3